# Effects of one substituent (calculated, gas phase, 298.15 K, ±0.02 eV)

## Bond dissociation enthalpy

substituent: molecule, product, bond dissociation enthalpy (eV)
- cyano: N#Cc1ccnc(C#N)c1, N#Cc1[c]cnc(C#N)c1 + [H], 5.023
- methylsulfonyl: CS(=O)(=O)c1ccnc(C#N)c1, CS(=O)(=O)c1[c]cnc(C#N)c1 + [H], 5.011
- hydroxy: N#Cc1cc(O)ccn1, N#Cc1cc(O)[c]cn1 + [H], 4.970
- fluoro: N#Cc1cc(F)ccn1, N#Cc1cc(F)[c]cn1 + [H], 5.052
- aminomethyl: N#Cc1cc(CN)ccn1, N#Cc1cc(CN)[c]cn1 + [H], 4.931

substituent: molecule, product, bond dissociation enthalpy (eV)
- hydroxy: CC(CO)CF, [CH3] + OC[CH]CF, 3.917
- carbamoyl: CC(CF)CC(N)=O, [CH3] + NC(=O)C[CH]CF, 3.857
- tert-butyl: CC(CF)CC(C)(C)C, [CH3] + CC(C)(C)C[CH]CF, 3.772
- isopropyl: CC(C)CC(C)CF, CC(C)C[CH]CF + [CH3], 3.852
- amino: CC(CN)CF, [CH3] + NC[CH]CF, 3.884

## Proton affinity

substituent: molecule, product, proton affinity (eV)
- methyl: CC(=O)CC(=O)CC#N, CC(=[OH+])CC(=O)CC#N, 8.550
- H: N#CCC(=O)CC=O, N#CCC(=O)CC=[OH+], 8.193
- 2-furyl: N#CCC(=O)CC(=O)c1ccco1, N#CCC(=O)CC(=[OH+])c1ccco1, 9.015
- amino: N#CCC(=O)CC(N)=O, N#CCC(=O)CC(N)=[OH+], 8.987
- cyclobutyl: N#CCC(=O)CC(=O)C1CCC1, N#CCC(=O)CC(=[OH+])C1CCC1, 8.749